**Enthalpies of homolysis (calculated, isolated molecules, 298.15 K, ±0.5 kcal/mol)**

CC(=O)CN(C)C(C)=O:

bond,radicals formed,enthalpy of homolysis (kcal/mol)
C-C,C[C]=O (acetyl radical) + [CH2]N(C)C(C)=O,75.7
C-N,[CH2]C(C)=O + C[N]C(C)=O,84.4
C-H,CC(=O)[CH]N(C)C(C)=O + [H] (hydrogen atom),84.5
C-C,[CH3] (methyl radical) + CC(=O)N(C)C[C]=O,85.3
C-C,CC(=O)CN(C)[C]=O + [CH3] (methyl radical),87.7
C-N,CC(=O)C[N]C(C)=O + [CH3] (methyl radical),89.1
C-N,C[N]CC(C)=O + C[C]=O (acetyl radical),91.5
C-H,[CH2]N(CC(C)=O)C(C)=O + [H] (hydrogen atom),93.0
C-H,[CH2]C(=O)CN(C)C(C)=O + [H] (hydrogen atom),96.8
C-H,[CH2]C(=O)N(C)CC(C)=O + [H] (hydrogen atom),99.1

CN(C)CC(C)(C)F:

bond,radicals formed,enthalpy of homolysis (kcal/mol)
C-N,[CH3] (methyl radical) + C[N]CC(C)(C)F,76.6
C-N,C[N]C + [CH2]C(C)(C)F,79.8
C-C,[CH2]N(C)C + C[C](C)F,80.8
C-C,C[C](F)CN(C)C + [CH3] (methyl radical),90.3
C-H,CN(C)[CH]C(C)(C)F + [H] (hydrogen atom),92.0
C-H,[CH2]N(C)CC(C)(C)F + [H] (hydrogen atom),92.1
C-H,[CH2]C(C)(F)CN(C)C + [H] (hydrogen atom),103.1
C-F,C[C](C)CN(C)C + [F] (fluorine atom),115.0